# Conformers (computed, isolated molecules, atoms numbered as in the SMILES, hydrogens last, from a machine-learned potential, ±0.4 kJ/mol)

## CC(=O)CCCN=O

conformer	shape	relative energy (kJ/mol)
1	C1-C2-C4-C5 168°; C2-C4-C5-C6 -69°; C4-C5-C6-N7 -70°; C5-C6-N7-O8 105°	0.0
2	C1-C2-C4-C5 172°; C2-C4-C5-C6 -69°; C4-C5-C6-N7 -63°; C5-C6-N7-O8 -129°	0.9
3	C1-C2-C4-C5 -179°; C2-C4-C5-C6 -70°; C4-C5-C6-N7 -176°; C5-C6-N7-O8 -2°	2.5
4	C1-C2-C4-C5 -177°; C2-C4-C5-C6 -176°; C4-C5-C6-N7 -66°; C5-C6-N7-O8 121°	2.6
5	C1-C2-C4-C5 174°; C2-C4-C5-C6 -69°; C4-C5-C6-N7 179°; C5-C6-N7-O8 124°	3.5

## CC(=O)N[C@@H](CC=O)N=O

conformer	shape	relative energy (kJ/mol)
1	C1-C2-N4-C5 168°; C2-N4-C5-C6 149°; N4-C5-C6-C7 56°; C5-C6-C7-O8 -4°; N4-C5-N9-O10 10°; hydrogen bond N4-H···O8 2.24 Å	0.0
2	C1-C2-N4-C5 180°; C2-N4-C5-C6 81°; N4-C5-C6-C7 60°; C5-C6-C7-O8 5°; N4-C5-N9-O10 4°	5.1
3	C1-C2-N4-C5 174°; C2-N4-C5-C6 73°; N4-C5-C6-C7 -163°; C5-C6-C7-O8 9°; N4-C5-N9-O10 3°	11.0
4	C1-C2-N4-C5 175°; C2-N4-C5-C6 80°; N4-C5-C6-C7 -174°; C5-C6-C7-O8 -139°; N4-C5-N9-O10 -3°	13.5
5	C1-C2-N4-C5 -178°; C2-N4-C5-C6 77°; N4-C5-C6-C7 60°; C5-C6-C7-O8 -100°; N4-C5-N9-O10 -5°	15.4

## CC(=O)N[C@@H](CCC#N)N=O

conformer	shape	relative energy (kJ/mol)
1	C1-C2-N4-C5 -174°; C2-N4-C5-C6 69°; N4-C5-C6-C7 57°; C5-C6-C7-C8 -70°; N4-C5-N10-O11 -6°	0.0
2	C1-C2-N4-C5 171°; C2-N4-C5-C6 102°; N4-C5-C6-C7 -64°; C5-C6-C7-C8 180°; N4-C5-N10-O11 -6°	0.5
3	C1-C2-N4-C5 168°; C2-N4-C5-C6 98°; N4-C5-C6-C7 -73°; C5-C6-C7-C8 -69°; N4-C5-N10-O11 -5°	3.7
4	C1-C2-N4-C5 172°; C2-N4-C5-C6 81°; N4-C5-C6-C7 57°; C5-C6-C7-C8 -179°; N4-C5-N10-O11 -1°	3.9
5	C1-C2-N4-C5 175°; C2-N4-C5-C6 81°; N4-C5-C6-C7 -169°; C5-C6-C7-C8 -179°; N4-C5-N10-O11 -1°	4.5

## CC(=O)N[C@@H](CN(C)C)N=O

conformer	shape	relative energy (kJ/mol)
1	C1-C2-N4-C5 -172°; C2-N4-C5-C6 173°; N4-C5-C6-N7 -45°; C5-C6-N7-C8 -67°; N4-C5-N10-O11 154°	0.0
2	C1-C2-N4-C5 -175°; C2-N4-C5-C6 174°; N4-C5-C6-N7 -44°; C5-C6-N7-C8 169°; N4-C5-N10-O11 154°	0.2
3	C1-C2-N4-C5 -177°; C2-N4-C5-C6 76°; N4-C5-C6-N7 59°; C5-C6-N7-C8 102°; N4-C5-N10-O11 -8°	3.1
4	C1-C2-N4-C5 180°; C2-N4-C5-C6 114°; N4-C5-C6-N7 -58°; C5-C6-N7-C8 -66°; N4-C5-N10-O11 -10°	4.0
5	C1-C2-N4-C5 176°; C2-N4-C5-C6 80°; N4-C5-C6-N7 -156°; C5-C6-N7-C8 -69°; N4-C5-N10-O11 -9°	8.0